## Calculated electron affinities of radicals (gas phase, 298.15 K, ±1.8 kJ/mol)

radical: anion, electron affinity (kJ/mol)
- CS(=O)[C]1C=N1: CS(=O)[C-]1C=N1, 177.6
- [CH2]S(=O)C1C=N1: [CH2-]S(=O)C1C=N1, 190.9